Bond dissociation enthalpies of OCC1COC(Cl)C1 (computed, gas phase, 298.15 K, ±0.5 kcal/mol)

bond: radicals formed | bond dissociation enthalpy (kcal/mol)
- O-H: [O]CC1COC(Cl)C1 + hydrogen atom, [H] | 105.4
- C-H: OC[C]1COC(Cl)C1 + hydrogen atom, [H] | 97.4
- C-H: OCC1[CH]C(Cl)OC1 + hydrogen atom, [H] | 97.1
- C-H: OCC1[CH]OC(Cl)C1 + hydrogen atom, [H] | 96.1
- C-H: OCC1CO[C](Cl)C1 + hydrogen atom, [H] | 96.1
- C-O: hydroxyl radical, [OH] + [CH2]C1COC(Cl)C1 | 94.2
- C-H: O[CH]C1COC(Cl)C1 + hydrogen atom, [H] | 93.9
- C-C: [CH2]O + ClC1C[CH]CO1 | 85.1
- C-Cl: OCC1C[CH]OC1 + chlorine atom, [Cl] | 83.5